Bonds broken and formed, computed (isolated molecules, 298.15 K, bond dissociation enthalpies in kcal/mol, from a machine-learned potential, ±0.5 kcal/mol):

Cc1cnc(C(C)C)nc1 + S → CC(C)S + Cc1cncnc1: ΔH 8.6 kcal/mol
  broken: C-C in Cc1cnc(C(C)C)nc1 100.5, S-H in S 90.9
  formed: C-S in CC(C)S 73.7, C-H in Cc1cncnc1 109.1

Cc1cnc(C(N)=O)nc1 + C → Cc1cnc(C)nc1 + NC=O: ΔH 4.9 kcal/mol
  broken: C-C in Cc1cnc(C(N)=O)nc1 96.7, C-H in C 104.7
  formed: C-C in Cc1cnc(C)nc1 102.7, C-H in NC=O 93.8